**Length of the C-C bond by substituent (computed, isolated molecules)**

| substituent | molecule | length of the C-C bond (Å) |
| --- | --- | --- |
| H | CC=[N+]=[N-] | 1.498 |
| 2-furyl | [N-]=[N+]=CCc1ccco1 | 1.503 |
| vinyl | C=CCC=[N+]=[N-] | 1.507 |
| cyclopropyl | [N-]=[N+]=CCC1CC1 | 1.505 |
| methyl | CCC=[N+]=[N-] | 1.500 |
| dimethylamino | CN(C)CC=[N+]=[N-] | 1.494 |
| nitro | [N-]=[N+]=CC[N+](=O)[O-] | 1.470 |
| tert-butyl | CC(C)(C)CC=[N+]=[N-] | 1.500 |
| acetoxy | CC(=O)OCC=[N+]=[N-] | 1.479 |
| carboxymethyl | [N-]=[N+]=CCCC(=O)O | 1.499 |
| 4-aminophenyl | [N-]=[N+]=CCc1ccc(N)cc1 | 1.510 |
| propynyl | CC#CCC=[N+]=[N-] | 1.509 |
| fluoro | [N-]=[N+]=CCF | 1.474 |
| 4-chlorophenyl | [N-]=[N+]=CCc1ccc(Cl)cc1 | 1.500 |
| methoxymethyl | COCCC=[N+]=[N-] | 1.499 |
| ethyl | CCCC=[N+]=[N-] | 1.501 |
| amino | [N-]=[N+]=CCN | 1.504 |
| acetamido | CC(=O)NCC=[N+]=[N-] | 1.497 |
| cyanomethyl | N#CCCC=[N+]=[N-] | 1.496 |
| methylsulfonyl | CS(=O)(=O)CC=[N+]=[N-] | 1.485 |